A relaxed molecule, computed positions (Å). Atoms in the order of the SMILES, hydrogens last

27
C7H15NO3S
C 2.535 -1.253 1.334
C 2.454 -1.560 -0.154
C 1.029 -1.508 -0.685
C 0.490 -0.093 -0.752
O 1.206 0.884 -0.590
N -0.846 0.048 -1.023
C -1.770 -1.073 -1.137
C -1.375 1.377 -1.086
S -2.097 1.939 0.461
C -0.721 2.128 1.548
O -2.659 3.232 0.203
O -2.925 0.878 0.962
H 2.168 -0.248 1.538
H 3.562 -1.311 1.690
H 1.941 -1.962 1.912
H 3.066 -0.852 -0.711
H 2.853 -2.557 -0.347
H 0.372 -2.121 -0.064
H 0.978 -1.928 -1.694
H -1.296 -1.903 -1.651
H -2.136 -1.397 -0.165
H -2.626 -0.751 -1.726
H -0.595 2.083 -1.359
H -2.203 1.437 -1.792
H -0.252 1.162 1.709
H -0.018 2.829 1.111
H -1.139 2.514 2.475

Bonds of each atom but hydrogen, with their lengths:
C1: C2 1.521, H13 1.089, H14 1.088, H15 1.091
C2: C1 1.521, C3 1.522, H16 1.089, H17 1.091
C3: C2 1.522, C4 1.516, H18 1.092, H19 1.094
C4: C3 1.516, O5 1.222, N6 1.370
O5: C4 1.222
N6: C4 1.370, C7 1.457, C8 1.432
C7: N6 1.457, H20 1.085, H21 1.088, H22 1.088
C8: N6 1.432, S9 1.797, H23 1.087, H24 1.090
S9: C8 1.797, C10 1.764, O11 1.433, O12 1.436
C10: S9 1.764, H25 1.086, H26 1.085, H27 1.088
O11: S9 1.433
O12: S9 1.436

Double bonds: C4=O5, S9=O11, S9=O12

SMILES: CCCC(=O)N(C)CS(C)(=O)=O